Bonds broken and formed (calculated, gas phase, 298.15 K, bond dissociation enthalpies in kJ/mol, ±2 kJ/mol)

O=C(O)C1CCC([N+](=O)[O-])C1 + chlorine, ClCl -> O=C(O)Cl + O=[N+]([O-])C1CCC(Cl)C1: ΔH -81.2 kJ/mol
  broken: C-C in O=C(O)C1CCC([N+](=O)[O-])C1 378.0, Cl-Cl in chlorine, ClCl 242.0
  formed: C-Cl in O=C(O)Cl 352.0, C-Cl in O=[N+]([O-])C1CCC(Cl)C1 349.2

CN(CC=O)N=O + hydrogen peroxide, OO -> water, O + CN(CC(=O)O)N=O: ΔH -370.8 kJ/mol
  broken: H-C in CN(CC=O)N=O 374.4, O-O in hydrogen peroxide, OO 209.5
  formed: H-O in water, O 496.4, C-O in CN(CC(=O)O)N=O 458.3